Conformers, calculated (isolated molecules, atoms numbered as in the SMILES, hydrogens last, ±0.1 kcal/mol):

CNC(=O)c1cnccc1COCN1CCCCCOC1

| conformer | shape | ΔE (kcal/mol) |
| --- | --- | --- |
| 1 | C1-N2-C3-O4 4°; N2-C3-C5-C6 148°; C9-C10-C11-O12 -109°; C10-C11-O12-C13 69°; C11-O12-C13-N14 -174°; hydrogen bond N2-H···O12 1.94 Å | 0.00 |
| 2 | C1-N2-C3-O4 3°; N2-C3-C5-C6 -32°; C9-C10-C11-O12 -2°; C10-C11-O12-C13 -90°; C11-O12-C13-N14 172° | 1.07 |
| 3 | C1-N2-C3-O4 5°; N2-C3-C5-C6 -43°; C9-C10-C11-O12 122°; C10-C11-O12-C13 159°; C11-O12-C13-N14 -179° | 1.87 |
| 4 | C1-N2-C3-O4 2°; N2-C3-C5-C6 -32°; C9-C10-C11-O12 5°; C10-C11-O12-C13 176°; C11-O12-C13-N14 175° | 4.71 |
| 5 | C1-N2-C3-O4 2°; N2-C3-C5-C6 -32°; C9-C10-C11-O12 10°; C10-C11-O12-C13 -180°; C11-O12-C13-N14 -174° | 5.13 |

CS[C@H]1CCC=C1C=O

| conformer | shape | ΔE (kcal/mol) |
| --- | --- | --- |
| 1 | C1-S2-C3-C4 169°; C6-C7-C8-O9 -177° | 0.00 |
| 2 | C1-S2-C3-C4 -52°; C6-C7-C8-O9 -172° | 0.37 |
| 3 | C1-S2-C3-C4 -56°; C6-C7-C8-O9 -1° | 1.19 |
| 4 | C1-S2-C3-C4 78°; C6-C7-C8-O9 -5° | 1.85 |
| 5 | C1-S2-C3-C4 69°; C6-C7-C8-O9 7° | 3.29 |

CC#C[C@](N)(O)CCO

| conformer | shape | ΔE (kcal/mol) |
| --- | --- | --- |
| 1 | C3-C4-N5-H13 -52°; C3-C4-O6-H15 44°; C3-C4-C7-C8 64°; C4-C7-C8-O9 76°; C7-C8-O9-H20 -51°; hydrogen bond O9-H···O6 2.00 Å | 0.00 |
| 2 | C3-C4-N5-H13 -175°; C3-C4-O6-H15 -40°; C3-C4-C7-C8 178°; C4-C7-C8-O9 -68°; C7-C8-O9-H20 44°; hydrogen bond O9-H···O6 1.99 Å | 1.37 |
| 3 | C3-C4-N5-H13 165°; C3-C4-O6-H15 69°; C3-C4-C7-C8 59°; C4-C7-C8-O9 -78°; C7-C8-O9-H20 57° | 1.76 |
| 4 | C3-C4-N5-H13 -66°; C3-C4-O6-H15 -159°; C3-C4-C7-C8 -177°; C4-C7-C8-O9 -65°; C7-C8-O9-H20 169°; hydrogen bond O6-H···O9 1.90 Å | 1.76 |
| 5 | C3-C4-N5-H13 -167°; C3-C4-O6-H15 -164°; C3-C4-C7-C8 -168°; C4-C7-C8-O9 -55°; C7-C8-O9-H20 -179°; hydrogen bond O6-H···O9 1.97 Å | 1.93 |

COC[C@H](F)C[S@](C)=O

| conformer | shape | ΔE (kcal/mol) |
| --- | --- | --- |
| 1 | C1-O2-C3-C4 -175°; O2-C3-C4-F5 73°; C3-C4-C6-S7 -169°; C4-C6-S7-C8 173° | 0.00 |
| 2 | C1-O2-C3-C4 175°; O2-C3-C4-F5 69°; C3-C4-C6-S7 -81°; C4-C6-S7-C8 173° | 0.60 |
| 3 | C1-O2-C3-C4 -79°; O2-C3-C4-F5 76°; C3-C4-C6-S7 -71°; C4-C6-S7-C8 96° | 1.16 |
| 4 | C1-O2-C3-C4 -160°; O2-C3-C4-F5 -177°; C3-C4-C6-S7 52°; C4-C6-S7-C8 58° | 1.41 |
| 5 | C1-O2-C3-C4 -81°; O2-C3-C4-F5 70°; C3-C4-C6-S7 -88°; C4-C6-S7-C8 168° | 1.58 |

COC[C@H](F)C[S@@](C)=O

| conformer | shape | ΔE (kcal/mol) |
| --- | --- | --- |
| 1 | C1-O2-C3-C4 -178°; O2-C3-C4-F5 73°; C3-C4-C6-S7 -62°; C4-C6-S7-C8 -172° | 0.00 |
| 2 | C1-O2-C3-C4 69°; O2-C3-C4-F5 177°; C3-C4-C6-S7 -148°; C4-C6-S7-C8 -64° | 0.34 |
| 3 | C1-O2-C3-C4 -80°; O2-C3-C4-F5 77°; C3-C4-C6-S7 -155°; C4-C6-S7-C8 -68° | 0.47 |
| 4 | C1-O2-C3-C4 178°; O2-C3-C4-F5 -177°; C3-C4-C6-S7 -161°; C4-C6-S7-C8 -69° | 0.52 |
| 5 | C1-O2-C3-C4 -80°; O2-C3-C4-F5 75°; C3-C4-C6-S7 -67°; C4-C6-S7-C8 -173° | 0.79 |

C#CCc1nccc(-c2ccco2)n1

| conformer | shape | ΔE (kcal/mol) |
| --- | --- | --- |
| 1 | C2-C3-C4-N5 92°; C7-C8-C9-C10 -178° | 0.00 |
| 2 | C2-C3-C4-N5 -87°; C7-C8-C9-C10 1° | 2.70 |